Reaction enthalpies from bond strengths, calculated (isolated molecules, 298.15 K, bond dissociation enthalpies in kJ/mol, ±2 kJ/mol):

NC1CCCC(N)C1 + chloromethane, CCl → CC1CCC(N)CC1N + hydrogen chloride, Cl; broken C-H in NC1CCCC(N)C1 417.0, C-Cl in chloromethane, CCl 349.7; formed C-C in CC1CCC(N)CC1N 373.8, H-Cl in hydrogen chloride, Cl 431.1; ΔH 766.7 - 804.9 = -38.2 kJ/mol